## Calculated reaction enthalpies from bond strengths (gas phase, 298.15 K, bond dissociation enthalpies in kJ/mol, ±2 kJ/mol)

C=CCC(Cl)CC[N+](=O)[O-] + methane (C) -> C=CCC(C)Cl + CC[N+](=O)[O-]
Broken: C-C in C=CCC(Cl)CC[N+](=O)[O-] 377, C-H in methane (C) 438
Formed: C-C in C=CCC(C)Cl 373, C-H in CC[N+](=O)[O-] 431
ΔH = 815 - 804 = 11 kJ/mol